Computed conformers (gas phase, atoms numbered as in the SMILES, hydrogens last, from a machine-learned potential, ±0.4 kJ/mol):

CN(C)CC(=O)/C=C/CC(=O)O

conformer,shape,ΔE (kJ/mol)
1,C1-N2-C4-C5 175°; N2-C4-C5-O6 121°; C4-C5-C7-C8 1°; C7-C8-C9-C10 130°; C8-C9-C10-O11 9°,0.0
2,C1-N2-C4-C5 170°; N2-C4-C5-O6 140°; C4-C5-C7-C8 172°; C7-C8-C9-C10 125°; C8-C9-C10-O11 4°,0.5
3,C1-N2-C4-C5 68°; N2-C4-C5-O6 -140°; C4-C5-C7-C8 172°; C7-C8-C9-C10 126°; C8-C9-C10-O11 6°,1.1
4,C1-N2-C4-C5 -68°; N2-C4-C5-O6 142°; C4-C5-C7-C8 176°; C7-C8-C9-C10 116°; C8-C9-C10-O11 -121°,1.3
5,C1-N2-C4-C5 170°; N2-C4-C5-O6 144°; C4-C5-C7-C8 179°; C7-C8-C9-C10 119°; C8-C9-C10-O11 96°,3.3

CN(C)CC(=O)/C=C\CC1CC1

conformer,shape,ΔE (kJ/mol)
1,C1-N2-C4-C5 67°; N2-C4-C5-O6 -142°; C4-C5-C7-C8 -167°; C7-C8-C9-C10 -108°; C8-C9-C10-C11 152°,0.0
2,C1-N2-C4-C5 170°; N2-C4-C5-O6 146°; C4-C5-C7-C8 167°; C7-C8-C9-C10 92°; C8-C9-C10-C11 81°,1.1
3,C1-N2-C4-C5 67°; N2-C4-C5-O6 -139°; C4-C5-C7-C8 -163°; C7-C8-C9-C10 142°; C8-C9-C10-C11 81°,1.3
4,C1-N2-C4-C5 67°; N2-C4-C5-O6 -135°; C4-C5-C7-C8 164°; C7-C8-C9-C10 94°; C8-C9-C10-C11 81°,1.8
5,C1-N2-C4-C5 -65°; N2-C4-C5-O6 1°; C4-C5-C7-C8 164°; C7-C8-C9-C10 108°; C8-C9-C10-C11 -151°,5.3

CN(C)CC(=O)/C=C/CC=O

conformer,shape,ΔE (kJ/mol)
1,C1-N2-C4-C5 -64°; N2-C4-C5-O6 121°; C4-C5-C7-C8 2°; C7-C8-C9-C10 129°; C8-C9-C10-O11 2°,0.0
2,C1-N2-C4-C5 -68°; N2-C4-C5-O6 139°; C4-C5-C7-C8 171°; C7-C8-C9-C10 122°; C8-C9-C10-O11 -1°,0.5
3,C1-N2-C4-C5 -68°; N2-C4-C5-O6 139°; C4-C5-C7-C8 -177°; C7-C8-C9-C10 -120°; C8-C9-C10-O11 130°,0.9
4,C1-N2-C4-C5 -69°; N2-C4-C5-O6 140°; C4-C5-C7-C8 -179°; C7-C8-C9-C10 107°; C8-C9-C10-O11 120°,1.1
5,C1-N2-C4-C5 68°; N2-C4-C5-O6 -140°; C4-C5-C7-C8 -179°; C7-C8-C9-C10 109°; C8-C9-C10-O11 121°,1.2

CN(C)CC(=O)/C=C\CC=O

conformer,shape,ΔE (kJ/mol)
1,C1-N2-C4-C5 -170°; N2-C4-C5-O6 -143°; C4-C5-C7-C8 -179°; C7-C8-C9-C10 175°; C8-C9-C10-O11 -2°,0.0
2,C1-N2-C4-C5 170°; N2-C4-C5-O6 140°; C4-C5-C7-C8 166°; C7-C8-C9-C10 85°; C8-C9-C10-O11 120°,1.4
3,C1-N2-C4-C5 -170°; N2-C4-C5-O6 -141°; C4-C5-C7-C8 -178°; C7-C8-C9-C10 -72°; C8-C9-C10-O11 -16°,3.7

CN(C)CC(=O)/C=C\CCN

conformer,shape,ΔE (kJ/mol)
1,C1-N2-C4-C5 171°; N2-C4-C5-O6 138°; C4-C5-C7-C8 167°; C7-C8-C9-C10 89°; C8-C9-C10-N11 -179°,0.0
2,C1-N2-C4-C5 -170°; N2-C4-C5-O6 -135°; C4-C5-C7-C8 -152°; C7-C8-C9-C10 122°; C8-C9-C10-N11 -64°,1.1
3,C1-N2-C4-C5 171°; N2-C4-C5-O6 134°; C4-C5-C7-C8 -165°; C7-C8-C9-C10 -89°; C8-C9-C10-N11 -60°,2.4
4,C1-N2-C4-C5 170°; N2-C4-C5-O6 139°; C4-C5-C7-C8 167°; C7-C8-C9-C10 87°; C8-C9-C10-N11 59°,3.0
5,C1-N2-C4-C5 174°; N2-C4-C5-O6 125°; C4-C5-C7-C8 -19°; C7-C8-C9-C10 -97°; C8-C9-C10-N11 65°,4.7

CN(C)CC(=O)/C=C\CCO

conformer,shape,ΔE (kJ/mol)
1,C1-N2-C4-C5 176°; N2-C4-C5-O6 128°; C4-C5-C7-C8 -23°; C7-C8-C9-C10 118°; C8-C9-C10-O11 -59°; hydrogen bond O11-H···N2 1.88 Å,0.0
2,C1-N2-C4-C5 67°; N2-C4-C5-O6 -137°; C4-C5-C7-C8 157°; C7-C8-C9-C10 95°; C8-C9-C10-O11 -60°; hydrogen bond O11-H···O6 1.95 Å,0.2
3,C1-N2-C4-C5 -68°; N2-C4-C5-O6 141°; C4-C5-C7-C8 165°; C7-C8-C9-C10 93°; C8-C9-C10-O11 62°,9.5
4,C1-N2-C4-C5 68°; N2-C4-C5-O6 -139°; C4-C5-C7-C8 -164°; C7-C8-C9-C10 -88°; C8-C9-C10-O11 -59°,10.4